Reaction thermochemistry, calculated (isolated molecules, 298.15 K, machine-learned potential, ±3 kJ/mol)

reaction	type	heat of reaction (kJ/mol)	Gibbs energy of reaction (kJ/mol)
ONC1CCNC1 + chlorine, ClCl = ONC1CCNC1Cl + hydrogen chloride, Cl	chlorination of a saturated carbon	-154	-152
ONC1CCNC1 + chlorine, ClCl = ONC1CNC(Cl)C1 + hydrogen chloride, Cl	chlorination of a saturated carbon	-151	-149
ONC1CCNS1 + chlorine, ClCl = ONC1CC(Cl)NS1 + hydrogen chloride, Cl	chlorination of a saturated carbon	-126	-122
ONC1CCNS1 + chlorine, ClCl = ONC1(Cl)CCNS1 + hydrogen chloride, Cl	chlorination of a saturated carbon	-125	-121
ONC1CCOC1 + chlorine, ClCl = ONC1COC(Cl)C1 + hydrogen chloride, Cl	chlorination of a saturated carbon	-142	-140
ONC1CCOC1 + chlorine, ClCl = ONC1(Cl)CCOC1 + hydrogen chloride, Cl	chlorination of a saturated carbon	-134	-130
ONC1CCON1 + chlorine, ClCl = ONC1NOCC1Cl + hydrogen chloride, Cl	chlorination of a saturated carbon	-117	-114
ONC1CCON1 + chlorine, ClCl = ONC1(Cl)CCON1 + hydrogen chloride, Cl	chlorination of a saturated carbon	-123	-122
ONC1CCSCO1 + hydrogen peroxide, OO = O=S1CCC(NO)OC1 + water, O	oxidation of the sulfur atom with hydrogen peroxide	-207	-201
ONC1CCSCO1 + chlorine, ClCl = ONC1CC(Cl)SCO1 + hydrogen chloride, Cl	chlorination of a saturated carbon	-114	-112
ONC1CCSCO1 + chlorine, ClCl = ONC1CCSC(Cl)O1 + hydrogen chloride, Cl	chlorination of a saturated carbon	-120	-119
ONC1CNCN1 + chlorine, ClCl = ONC1NCNC1Cl + hydrogen chloride, Cl	chlorination of a saturated carbon	-136	-136
ONC1CNCN1 + chlorine, ClCl = ONC1CNC(Cl)N1 + hydrogen chloride, Cl	chlorination of a saturated carbon	-149	-149
ONC1CNCOC1 + chlorine, ClCl = ONC1COCNC1Cl + hydrogen chloride, Cl	chlorination of a saturated carbon	-148	-145
ONC1CNCOC1 + chlorine, ClCl = ONC1CNC(Cl)OC1 + hydrogen chloride, Cl	chlorination of a saturated carbon	-166	-163
ONC1COC1 + chlorine, ClCl = ONC1COC1Cl + hydrogen chloride, Cl	chlorination of a saturated carbon	-143	-141
ONC1COC1 + chlorine, ClCl = ONC1(Cl)COC1 + hydrogen chloride, Cl	chlorination of a saturated carbon	-135	-131
ONC1CSC(F)C1 + chlorine, ClCl = ONC1(Cl)CSC(F)C1 + hydrogen chloride, Cl	chlorination of a saturated carbon	-129	-125
ONC1CSC(F)C1 + chlorine, ClCl = ONC1CC(F)SC1Cl + hydrogen chloride, Cl	chlorination of a saturated carbon	-116	-114
ONC1CSC(F)C1 + hydrogen peroxide, OO = O=S1CC(NO)CC1F + water, O	oxidation of the sulfur atom with hydrogen peroxide	-194	-189
ONC1OCCCS1 + chlorine, ClCl = ONC1(Cl)OCCCS1 + hydrogen chloride, Cl	chlorination of a saturated carbon	-127	-123
ONC1OCCCS1 + chlorine, ClCl = ONC1OC(Cl)CCS1 + hydrogen chloride, Cl	chlorination of a saturated carbon	-133	-130
ONC1OCCCS1 + hydrogen peroxide, OO = O=S1CCCOC1NO + water, O	oxidation of the sulfur atom with hydrogen peroxide	-213	-207
ONC1SCCCC1Oc1cc[nH]c1 + nitric acid, O[N+](=O)[O-] = O=[N+]([O-])c1c[nH]cc1OC1CCCSC1NO + water, O	nitration of the aromatic ring with nitric acid	-110	-101
ONC1SCCCC1Oc1cc[nH]c1 + nitric acid, O[N+](=O)[O-] = O=[N+]([O-])c1cc(OC2CCCSC2NO)c[nH]1 + water, O	nitration of the aromatic ring with nitric acid	-128	-120
ONC1SCCCC1Oc1cc[nH]c1 + chlorine, ClCl = ONC1SCCCC1Oc1c[nH]cc1Cl + hydrogen chloride, Cl	chlorination of the aromatic ring	-97	-95
ONC1SCCCC1Oc1cc[nH]c1 + chlorine, ClCl = ONC1SCCCC1Oc1c[nH]c(Cl)c1 + hydrogen chloride, Cl	chlorination of the aromatic ring	-112	-110
ONC1SCCCC1Oc1cc[nH]c1 + chlorine, ClCl = ONC1SCCC(Cl)C1Oc1cc[nH]c1 + hydrogen chloride, Cl	chlorination of a saturated carbon	-117	-114
ONC1SCCCC1Oc1cc[nH]c1 + chlorine, ClCl = ONC1SCCCC1(Cl)Oc1cc[nH]c1 + hydrogen chloride, Cl	chlorination of a saturated carbon	-119	-115
ONC1SCCCC1Oc1cc[nH]c1 + hydrogen peroxide, OO = O=S1CCCC(Oc2cc[nH]c2)C1NO + water, O	oxidation of the sulfur atom with hydrogen peroxide	-206	-199